Relaxed molecules, calculated positions (Å). Atoms in the order of the SMILES, hydrogens last

**CC(=O)OCC(=O)/N=C\C=O**

atom x y z
C1 1.336 2.047 -1.974
C2 1.039 0.977 -0.974
O3 0.782 -0.174 -1.219
O4 1.078 1.459 0.287
C5 0.709 0.509 1.269
C6 -0.757 0.136 1.140
O7 -1.564 0.792 0.534
N8 -1.091 -0.975 1.928
C9 -1.470 -2.071 1.407
C10 -1.536 -2.356 -0.064
O11 -1.992 -3.404 -0.453
H12 0.493 2.734 -2.002
H13 1.479 1.599 -2.950
H14 2.217 2.609 -1.674
H15 1.323 -0.387 1.202
H16 0.868 0.985 2.234
H17 -1.769 -2.891 2.055
H18 -1.140 -1.590 -0.745

**N=C(CCC(=O)O)OCCN**

atom x y z
N1 -1.521 -0.792 1.270
C2 -0.328 -1.000 0.896
C3 0.219 -2.109 0.047
C4 0.763 -1.575 -1.285
C5 -0.371 -1.045 -2.142
O6 -1.060 -1.779 -2.802
O7 -0.599 0.270 -2.109
O8 0.667 -0.144 1.222
C9 0.284 1.087 1.830
C10 -0.327 2.048 0.832
N11 0.498 2.128 -0.383
H12 -2.126 -1.530 0.926
H13 1.030 -2.593 0.591
H14 -0.560 -2.845 -0.142
H15 1.513 -0.808 -1.093
H16 1.222 -2.393 -1.836
H17 -0.012 0.758 -1.483
H18 1.216 1.489 2.228
H19 -0.413 0.906 2.646
H20 -0.436 3.013 1.336
H21 -1.317 1.701 0.546
H22 0.193 2.906 -0.954
H23 1.465 2.309 -0.141